**Conformers, computed (gas phase, atoms numbered as in the SMILES, hydrogens last, ±0.4 kJ/mol)**

C[Si](C)(C)CC(=O)/C=C\CC(=O)O:

{"conformer": "1", "shape": "C1-Si2-C5-C6 59°; Si2-C5-C6-O7 86°; C5-C6-C8-C9 -159°; C8-C9-C10-C11 -92°; C9-C10-C11-O12 -102°; hydrogen bond O13-H···O7 1.74 Å", "delta_e_kj_per_mol": 0.00}
{"conformer": "2", "shape": "C1-Si2-C5-C6 -178°; Si2-C5-C6-O7 -86°; C5-C6-C8-C9 156°; C8-C9-C10-C11 93°; C9-C10-C11-O12 103°; hydrogen bond O13-H···O7 1.74 Å", "delta_e_kj_per_mol": 0.01}
{"conformer": "3", "shape": "C1-Si2-C5-C6 -50°; Si2-C5-C6-O7 -81°; C5-C6-C8-C9 -149°; C8-C9-C10-C11 -94°; C9-C10-C11-O12 -104°; hydrogen bond O13-H···O7 1.74 Å", "delta_e_kj_per_mol": 0.95}
{"conformer": "4", "shape": "C1-Si2-C5-C6 -59°; Si2-C5-C6-O7 -89°; C5-C6-C8-C9 -165°; C8-C9-C10-C11 60°; C9-C10-C11-O12 16°", "delta_e_kj_per_mol": 5.00}
{"conformer": "5", "shape": "C1-Si2-C5-C6 59°; Si2-C5-C6-O7 88°; C5-C6-C8-C9 -178°; C8-C9-C10-C11 176°; C9-C10-C11-O12 3°", "delta_e_kj_per_mol": 6.88}

CP(C)C[C@H](N=O)Oc1ccccc1:

{"conformer": "1", "shape": "C1-P2-C4-C5 -85°; P2-C4-C5-N6 -167°; C4-C5-N6-O7 -116°; C4-C5-O8-C9 -165°; C5-O8-C9-C10 174°", "delta_e_kj_per_mol": 0.00}
{"conformer": "2", "shape": "C1-P2-C4-C5 -86°; P2-C4-C5-N6 -178°; C4-C5-N6-O7 86°; C4-C5-O8-C9 -173°; C5-O8-C9-C10 -179°", "delta_e_kj_per_mol": 1.79}
{"conformer": "3", "shape": "C1-P2-C4-C5 -41°; P2-C4-C5-N6 -157°; C4-C5-N6-O7 -116°; C4-C5-O8-C9 -159°; C5-O8-C9-C10 164°", "delta_e_kj_per_mol": 3.84}
{"conformer": "4", "shape": "C1-P2-C4-C5 -170°; P2-C4-C5-N6 -63°; C4-C5-N6-O7 -116°; C4-C5-O8-C9 -166°; C5-O8-C9-C10 -4°", "delta_e_kj_per_mol": 4.95}
{"conformer": "5", "shape": "C1-P2-C4-C5 64°; P2-C4-C5-N6 -161°; C4-C5-N6-O7 86°; C4-C5-O8-C9 -165°; C5-O8-C9-C10 172°", "delta_e_kj_per_mol": 5.92}

C#C[C@H]1CCCC[C@]([C@H](Br)Oc2nnon2)([N+](=O)[O-])C1:

{"conformer": "1", "shape": "C7-C8-C9-Br10 -174°; C8-C9-O11-C12 -159°; C9-O11-C12-N13 -177°; C7-C8-N17-O18 -114°", "delta_e_kj_per_mol": 0.00}
{"conformer": "2", "shape": "C7-C8-C9-Br10 67°; C8-C9-O11-C12 -163°; C9-O11-C12-N13 14°; C7-C8-N17-O18 167°", "delta_e_kj_per_mol": 2.02}
{"conformer": "3", "shape": "C7-C8-C9-Br10 61°; C8-C9-O11-C12 -162°; C9-O11-C12-N13 12°; C7-C8-N17-O18 160°", "delta_e_kj_per_mol": 2.80}
{"conformer": "4", "shape": "C7-C8-C9-Br10 -175°; C8-C9-O11-C12 -164°; C9-O11-C12-N13 17°; C7-C8-N17-O18 -114°", "delta_e_kj_per_mol": 3.38}
{"conformer": "5", "shape": "C7-C8-C9-Br10 -175°; C8-C9-O11-C12 -159°; C9-O11-C12-N13 -175°; C7-C8-N17-O18 -127°", "delta_e_kj_per_mol": 4.20}

C#C[C@H]1CCCC[C@@]([C@H](Br)Oc2nnon2)([N+](=O)[O-])C1:

{"conformer": "1", "shape": "C7-C8-C9-Br10 -63°; C8-C9-O11-C12 -160°; C9-O11-C12-N13 -178°; C7-C8-N17-O18 110°", "delta_e_kj_per_mol": 0.00}
{"conformer": "2", "shape": "C7-C8-C9-Br10 56°; C8-C9-O11-C12 -158°; C9-O11-C12-N13 -178°; C7-C8-N17-O18 8°", "delta_e_kj_per_mol": 0.73}
{"conformer": "3", "shape": "C7-C8-C9-Br10 -62°; C8-C9-O11-C12 -158°; C9-O11-C12-N13 -176°; C7-C8-N17-O18 -40°", "delta_e_kj_per_mol": 6.70}
{"conformer": "4", "shape": "C7-C8-C9-Br10 62°; C8-C9-O11-C12 -166°; C9-O11-C12-N13 22°; C7-C8-N17-O18 -6°", "delta_e_kj_per_mol": 8.27}
{"conformer": "5", "shape": "C7-C8-C9-Br10 -63°; C8-C9-O11-C12 -162°; C9-O11-C12-N13 17°; C7-C8-N17-O18 143°", "delta_e_kj_per_mol": 10.02}

C#C[C@H]1CCCC[C@@]([C@@H](Br)Oc2nnon2)([N+](=O)[O-])C1:

{"conformer": "1", "shape": "C7-C8-C9-Br10 -68°; C8-C9-O11-C12 159°; C9-O11-C12-N13 177°; C7-C8-N17-O18 5°", "delta_e_kj_per_mol": 0.00}
{"conformer": "2", "shape": "C7-C8-C9-Br10 -67°; C8-C9-O11-C12 162°; C9-O11-C12-N13 -14°; C7-C8-N17-O18 -176°", "delta_e_kj_per_mol": 3.54}
{"conformer": "3", "shape": "C7-C8-C9-Br10 175°; C8-C9-O11-C12 166°; C9-O11-C12-N13 -18°; C7-C8-N17-O18 -64°", "delta_e_kj_per_mol": 4.54}
{"conformer": "4", "shape": "C7-C8-C9-Br10 168°; C8-C9-O11-C12 166°; C9-O11-C12-N13 -19°; C7-C8-N17-O18 -67°", "delta_e_kj_per_mol": 5.53}
{"conformer": "5", "shape": "C7-C8-C9-Br10 -61°; C8-C9-O11-C12 161°; C9-O11-C12-N13 -15°; C7-C8-N17-O18 177°", "delta_e_kj_per_mol": 6.31}

CC(=O)Nc1ccc2cc(N(C)C)oc2c1:

{"conformer": "1", "shape": "C1-C2-N4-C5 178°; C2-N4-C5-C6 -179°; C9-C10-N11-C12 8°", "delta_e_kj_per_mol": 0.00}
{"conformer": "2", "shape": "C1-C2-N4-C5 -178°; C2-N4-C5-C6 -5°; C9-C10-N11-C12 -7°", "delta_e_kj_per_mol": 4.45}
{"conformer": "3", "shape": "C1-C2-N4-C5 -1°; C2-N4-C5-C6 -125°; C9-C10-N11-C12 7°", "delta_e_kj_per_mol": 9.32}
{"conformer": "4", "shape": "C1-C2-N4-C5 3°; C2-N4-C5-C6 -60°; C9-C10-N11-C12 8°", "delta_e_kj_per_mol": 9.69}